Effects of one substituent, calculated (isolated molecules, 298.15 K, ±0.02 eV):

Bond dissociation enthalpy

{"substituent": "4-methoxyphenyl", "molecule": "COc1ccc(N([SiH3])C(=O)O)cc1", "product": "COc1ccc(N([SiH3])C([O])=O)cc1 + [H]", "bond_dissociation_enthalpy_ev": 4.722}
{"substituent": "H", "molecule": "O=C(O)N[SiH3]", "product": "[O]C(=O)N[SiH3] + [H]", "bond_dissociation_enthalpy_ev": 4.791}
{"substituent": "fluoro", "molecule": "O=C(O)N(F)[SiH3]", "product": "[O]C(=O)N(F)[SiH3] + [H]", "bond_dissociation_enthalpy_ev": 4.823}
{"substituent": "nitro", "molecule": "O=C(O)N([SiH3])[N+](=O)[O-]", "product": "[O]C(=O)N([SiH3])[N+](=O)[O-] + [H]", "bond_dissociation_enthalpy_ev": 4.830}
{"substituent": "cyano", "molecule": "N#CN([SiH3])C(=O)O", "product": "N#CN([SiH3])C([O])=O + [H]", "bond_dissociation_enthalpy_ev": 4.881}

{"substituent": "methylsulfonyl", "molecule": "CS(=O)(=O)CC(O)CC(N)=O", "product": "CS(=O)(=O)C[CH]O + [CH2]C(N)=O", "bond_dissociation_enthalpy_ev": 3.660}
{"substituent": "aminomethyl", "molecule": "NCCC(O)CC(N)=O", "product": "NCC[CH]O + [CH2]C(N)=O", "bond_dissociation_enthalpy_ev": 3.670}
{"substituent": "hydroxymethyl", "molecule": "NC(=O)CC(O)CCO", "product": "[CH2]C(N)=O + O[CH]CCO", "bond_dissociation_enthalpy_ev": 3.730}
{"substituent": "phenyl", "molecule": "NC(=O)CC(O)Cc1ccccc1", "product": "[CH2]C(N)=O + O[CH]Cc1ccccc1", "bond_dissociation_enthalpy_ev": 3.760}
{"substituent": "cyano", "molecule": "N#CCC(O)CC(N)=O", "product": "N#CC[CH]O + [CH2]C(N)=O", "bond_dissociation_enthalpy_ev": 3.838}

Proton affinity

{"substituent": "nitro", "molecule": "COC(=O)c1cccc(NC(=O)C[N+](=O)[O-])c1", "product": "COC(=O)c1cccc(NC(=[OH+])C[N+](=O)[O-])c1", "proton_affinity_ev": 8.840}
{"substituent": "chloro", "molecule": "COC(=O)c1cccc(NC(=O)CCl)c1", "product": "COC(=O)c1cccc(NC(=[OH+])CCl)c1", "proton_affinity_ev": 8.877}
{"substituent": "methyl", "molecule": "CCC(=O)Nc1cccc(C(=O)OC)c1", "product": "CCC(=[OH+])Nc1cccc(C(=O)OC)c1", "proton_affinity_ev": 9.190}
{"substituent": "acetoxy", "molecule": "COC(=O)c1cccc(NC(=O)COC(C)=O)c1", "product": "COC(=O)c1cccc(NC(=[OH+])COC(C)=O)c1", "proton_affinity_ev": 9.309}
{"substituent": "acetamido", "molecule": "COC(=O)c1cccc(NC(=O)CNC(C)=O)c1", "product": "COC(=O)c1cccc(NC(=[OH+])CNC(C)=O)c1", "proton_affinity_ev": 9.538}